**Geometry and vibrations, computed (gas phase, Å, at the energy minimum)**

N[C@H]1C[C@H]1/C=C\[C@H]1CO1, C7H11NO

Harmonic vibrations (cm^-1): 32, 57, 133, 171, 229, 269, 327, 337, 431, 476, 593, 623, 768, 782, 829, 839, 845, 871, 889, 957, 975, 1002, 1031, 1058, 1082, 1104, 1134, 1157, 1168, 1174, 1209, 1248, 1273, 1280, 1290, 1340, 1392, 1423, 1480, 1498, 1528, 1662, 1712, 3106, 3108, 3148, 3156, 3165, 3186, 3194, 3201, 3244, 3510, 3595
Zero-point energy: 107.6 kcal/mol
Entropy at 298.15 K (vibrations below 60 cm^-1 counted as 60): 396.9 J/(mol K)
Rotational constants (GHz): 4.741, 0.679, 0.651

20
N[C@H]1C[C@H]1/C=C\[C@H]1CO1
H -2.4780 0.3747 -1.7322
O 2.6969 2.0471 0.8755
H 0.6047 1.8369 1.0960
H -1.0499 0.9632 0.1220
C -1.8376 -0.4275 -1.3805
H 2.4389 -0.5786 0.4096
H 0.5414 -1.5964 -0.6040
N -1.3372 -1.3695 -2.3426
C 1.4910 -0.0542 0.4259
C 0.4234 -0.6226 -0.1472
H 2.2280 2.2522 2.9380
H 3.1534 0.7321 2.4779
H -2.9701 -0.5566 0.5312
C -2.1281 -0.9537 -0.0142
C -0.9302 -0.0507 -0.2290
H -2.0996 -1.8703 -2.7776
H -1.9121 -1.9996 0.1459
C 1.5163 1.2533 1.1000
C 2.4712 1.5187 2.1796
H -0.8225 -0.8986 -3.0743

N[C@H]1C[C@H]1/C=C/CC(=O)O, C7H11NO2

Harmonic vibrations (cm^-1): 27, 38, 84, 110, 149, 233, 258, 307, 339, 370, 461, 515, 533, 558, 641, 657, 778, 812, 845, 857, 884, 904, 955, 992, 996, 1028, 1057, 1112, 1136, 1149, 1170, 1186, 1230, 1251, 1272, 1290, 1310, 1328, 1395, 1420, 1437, 1458, 1496, 1662, 1727, 1819, 3033, 3098, 3108, 3146, 3161, 3166, 3172, 3242, 3507, 3592, 3773
Zero-point energy: 110.4 kcal/mol
Entropy at 298.15 K (vibrations below 60 cm^-1 counted as 60): 428.2 J/(mol K)
Rotational constants (GHz): 3.418, 0.475, 0.464

21
N[C@H]1C[C@H]1/C=C/CC(=O)O
O -0.7446 -3.5117 -0.5223
H 3.0412 1.6525 0.0002
H 0.0392 -1.5758 1.2559
H -0.7116 0.9315 -0.3306
H 1.7337 0.1806 1.4235
H -2.5705 -1.6011 0.9769
C -0.5600 -0.9273 0.6276
C -1.7336 -2.8291 -0.4947
H -2.3460 -0.8010 -0.5584
C -1.8649 -1.4749 0.1504
C -0.1209 0.2930 0.3162
C 1.9658 1.7697 -0.0834
H -2.7436 -4.1019 -1.4124
H 1.8511 2.6112 1.9743
N 1.4159 2.1094 -1.3676
C 1.2652 2.3208 1.1161
H 0.3883 2.9195 0.9186
H 1.7775 2.9984 -1.6841
C 1.1553 0.8455 0.7966
O -2.9034 -3.2243 -1.0438
H 1.6658 1.4150 -2.0590

N[C@H]1C[C@H]1/C=C\CC(=O)O, C7H11NO2

Harmonic vibrations (cm^-1): 63, 99, 131, 161, 183, 241, 290, 320, 406, 446, 458, 524, 624, 645, 739, 765, 790, 824, 860, 907, 918, 958, 971, 1002, 1009, 1044, 1061, 1078, 1112, 1138, 1147, 1182, 1233, 1257, 1281, 1294, 1329, 1355, 1434, 1444, 1451, 1483, 1503, 1645, 1689, 1826, 3067, 3123, 3132, 3149, 3151, 3172, 3183, 3229, 3313, 3486, 3569
Zero-point energy: 111.4 kcal/mol
Entropy at 298.15 K (vibrations below 60 cm^-1 counted as 60): 405.9 J/(mol K)
Rotational constants (GHz): 2.688, 0.827, 0.692

21
N[C@H]1C[C@H]1/C=C\CC(=O)O
H -0.2218 2.8510 0.7127
H 1.8410 0.7981 1.8363
H -0.5880 -1.5862 0.1266
C 1.0621 -2.3083 -1.0506
N 1.2147 0.5279 1.0876
C -1.1958 0.8850 0.3979
H -2.1531 0.4392 0.6359
H 1.6469 -1.0550 0.2922
O 2.0003 -1.8021 -0.2456
H -1.5331 2.4845 1.9274
H -0.8157 1.6904 -1.6247
C -0.3877 -0.3519 -1.6099
C -0.1544 0.7827 1.4787
O 1.3112 -3.1891 -1.8299
H -1.0133 -2.3796 -1.4001
C -0.3213 -1.6863 -0.9249
H -0.1135 -0.3404 -2.6582
H 1.4542 1.1020 0.2871
C -0.8210 2.1013 1.2124
C -0.7805 0.7860 -1.0281
H -0.4311 0.2508 2.3772

N[C@H]1C[C@@H]1/C=C/Cc1ccccc1, C12H15N

Harmonic vibrations (cm^-1): 15, 28, 56, 102, 139, 177, 245, 263, 285, 333, 366, 410, 421, 462, 471, 530, 594, 629, 710, 757, 781, 811, 846, 853, 859, 875, 915, 925, 940, 957, 986, 988, 1004, 1019, 1050, 1053, 1072, 1098, 1108, 1112, 1160, 1172, 1183, 1198, 1220, 1226, 1245, 1270, 1279, 1312, 1327, 1340, 1365, 1379, 1440, 1479, 1489, 1501, 1532, 1633, 1653, 1662, 1721, 3028, 3072, 3099, 3120, 3140, 3147, 3169, 3171, 3177, 3184, 3193, 3206, 3244, 3504, 3589
Zero-point energy: 151.6 kcal/mol
Entropy at 298.15 K (vibrations below 60 cm^-1 counted as 60): 463.6 J/(mol K)
Rotational constants (GHz): 2.009, 0.295, 0.267

28
N[C@H]1C[C@@H]1/C=C/Cc1ccccc1
H 1.4649 -3.5885 -1.2859
H -0.6495 3.7323 -2.0719
H 1.3009 -5.2874 0.4965
H -0.3157 3.8192 2.1218
C -0.6356 3.5279 0.1384
C -0.0647 -4.1382 1.6875
C -0.7762 -2.9455 1.7852
H 0.9077 -1.5250 -2.1941
H 1.6544 0.1928 -0.4373
H -1.2217 -1.0577 0.8664
C -0.6774 -1.9898 0.7824
C 0.1267 -2.2103 -0.3373
H -0.1387 -4.8811 2.4689
H 1.3548 2.6268 0.0087
C -0.0477 1.2836 -0.9768
C 0.3822 2.5932 -0.4622
H -1.4053 -2.7601 2.6449
H -0.7324 5.1762 1.3183
C 0.8351 -3.4059 -0.4244
H -1.6601 3.1679 0.1287
H -1.0277 1.2456 -1.4468
C 0.2193 -1.1660 -1.4259
H -0.7562 -1.0455 -1.9030
C 0.7424 -4.3656 0.5802
N -0.1951 4.3219 1.2530
C -0.0360 3.8517 -1.1912
H 0.6749 4.6628 -1.2152
C 0.6768 0.1648 -0.9089

N[C@H]1C[C@@H]1/C=C\Cc1ccccc1, C12H15N

Harmonic vibrations (cm^-1): 17, 21, 39, 100, 149, 189, 250, 264, 289, 371, 408, 410, 422, 481, 489, 564, 611, 628, 709, 742, 754, 812, 840, 848, 859, 868, 912, 924, 940, 946, 987, 992, 1004, 1017, 1031, 1050, 1055, 1091, 1100, 1109, 1153, 1172, 1180, 1199, 1218, 1224, 1249, 1272, 1289, 1305, 1319, 1340, 1366, 1419, 1458, 1485, 1493, 1500, 1532, 1633, 1653, 1662, 1709, 3046, 3090, 3104, 3132, 3147, 3162, 3170, 3172, 3185, 3193, 3194, 3206, 3244, 3506, 3591
Zero-point energy: 151.9 kcal/mol
Entropy at 298.15 K (vibrations below 60 cm^-1 counted as 60): 459.3 J/(mol K)
Rotational constants (GHz): 1.980, 0.334, 0.311

28
N[C@H]1C[C@@H]1/C=C\Cc1ccccc1
N -2.7902 3.3311 0.6485
H 0.7186 -2.2241 -3.0740
H 0.2594 -1.2529 2.2544
C 1.3879 -1.9529 -2.2696
C 2.6981 -2.4242 -2.2644
C -2.9975 0.9620 -0.0960
C 3.5492 -2.0719 -1.2251
H -0.9107 1.6495 0.0120
H 1.0652 1.1238 0.4765
C 0.9362 -1.1354 -1.2422
H 4.5669 -2.4362 -1.2109
C 0.0799 -0.4088 1.5986
H 3.7606 -0.9738 0.6080
H -3.7267 3.7055 0.5758
H -2.2982 3.8755 1.3440
C -2.8252 1.9423 1.0166
C 3.0933 -1.2485 -0.1989
C 1.2879 0.1442 0.9005
C 1.7864 -0.7686 -0.1972
C -1.1801 0.0142 1.4508
H -3.5550 0.0583 0.1003
H -1.9562 -0.5014 2.0084
H -3.2622 1.6676 1.9717
H -3.0907 1.3713 -1.0901
H 3.0494 -3.0622 -3.0629
C -1.6493 1.1061 0.5821
H -0.0870 -0.7810 -1.2428
H 2.0899 0.2905 1.6258